Enthalpies of isomers (computed, isolated molecules, 298.15 K):

**C8H10O (±0.8 kJ/mol)**

| isomer | relative enthalpy (kJ/mol) |
| --- | --- |
| C#C[C@@H]1CCC[C@H]1C=O | 0 |
| C#C[C@@H]1CCC[C@@H]1C=O | 3 |

**C14H11NO3 (±1.2 kJ/mol)**

| isomer | relative enthalpy (kJ/mol) |
| --- | --- |
| C#CCC(=O)/C(=C/C=C)c1ccc([N+](=O)[O-])cc1 | 0 |
| C#CCC(=O)/C(=C\C=C)c1ccc([N+](=O)[O-])cc1 | 6 |

**C8H13NOS (±2 kJ/mol)**

| isomer | relative enthalpy (kJ/mol) |
| --- | --- |
| CC(C)CSC(=O)CCC#N | 0 |
| CC(C)(C)c1nc(CO)cs1 | 1 |
| Cc1oc(C(C)(C)C)nc1S | 7 |
| CSc1coc(C(C)(C)C)n1 | 28 |
| CS[C@@]1(C#N)CCCCCO1 | 85 |
| COCc1ccc(N(C)C)s1 | 134 |
| C[S@@](=O)/C=C/C=C/C=C/CN | 231 |
| C=C/C=C/N[C@@H](C=C)[S@@](C)=O | 248 |